# Computed conformers of CC(=O)OCC(=O)OCC(C)(C)C (gas phase, atoms numbered as in the SMILES, hydrogens last, machine-learned potential, ±0.1 kcal/mol)

conformer: shape | relative energy (kcal/mol)
1: C1-C2-O4-C5 -175°; C2-O4-C5-C6 69°; O4-C5-C6-O7 14°; C5-C6-O8-C9 179°; C6-O8-C9-C10 -102° | 0.00
2: C1-C2-O4-C5 -175°; C2-O4-C5-C6 72°; O4-C5-C6-O7 7°; C5-C6-O8-C9 -179°; C6-O8-C9-C10 -179° | 0.40
3: C1-C2-O4-C5 177°; C2-O4-C5-C6 -69°; O4-C5-C6-O7 170°; C5-C6-O8-C9 178°; C6-O8-C9-C10 -177° | 0.57
4: C1-C2-O4-C5 176°; C2-O4-C5-C6 -72°; O4-C5-C6-O7 -8°; C5-C6-O8-C9 179°; C6-O8-C9-C10 -106° | 0.75
5: C1-C2-O4-C5 178°; C2-O4-C5-C6 -70°; O4-C5-C6-O7 170°; C5-C6-O8-C9 -180°; C6-O8-C9-C10 107° | 1.36